**Reaction enthalpies from bond strengths (computed, gas phase, 298.15 K, bond dissociation enthalpies in kJ/mol, machine-learned potential, ±2 kJ/mol)**

COC(=O)CC(C)(C)F + chloromethane (CCl) -> methyl acetate (COC(C)=O) + CC(C)(F)CCl; broken C-C in COC(=O)CC(C)(C)F 395.5, C-Cl in chloromethane (CCl) 349.7; formed C-C in methyl acetate (COC(C)=O) 395.3, C-Cl in CC(C)(F)CCl 357.2; ΔH 745.2 - 752.5 = -7.3 kJ/mol

C=C(C)CC(C)O + hydrogen sulfide (S) -> C=C(C)CC(O)S + methane (C); broken C-C in C=C(C)CC(C)O 363.1, S-H in hydrogen sulfide (S) 380.5; formed C-S in C=C(C)CC(O)S 296.9, C-H in methane (C) 438.0; ΔH 743.6 - 734.9 = 8.7 kJ/mol

O=COCc1cccs1 + hydrogen sulfide (S) -> O=COCS + thiophene (c1ccsc1); broken C-C in O=COCc1cccs1 446.8, S-H in hydrogen sulfide (S) 380.5; formed C-S in O=COCS 310.9, C-H in thiophene (c1ccsc1) 493.2; ΔH 827.3 - 804.1 = 23.2 kJ/mol